Calculated positions (Å), relaxed molecules. Atoms in the order of the SMILES, hydrogens last

{"atoms": ["C", "C", "C", "O", "C", "C", "C", "C", "S", "C", "O", "H", "H", "H", "H", "H", "H", "H", "H", "H", "H", "H", "H", "H", "H"],
 "positions": [[0.043, -2.334, -2.22], [-0.912, -1.408, -2.299], [-0.921, -0.161, -1.49], [0.136, -0.105, -0.583], [0.538, 1.232, -0.269], [1.649, 1.166, 0.718], [1.595, 1.745, 1.917], [2.703, 1.725, 2.919], [-2.519, 0.005, -0.551], [-2.415, -1.558, 0.32], [-3.608, -0.108, -1.555], [-0.003, -3.224, -2.83], [0.884, -2.209, -1.555], [-1.763, -1.527, -2.957], [-0.947, 0.717, -2.145], [-0.304, 1.797, 0.14], [0.865, 1.718, -1.195], [2.536, 0.619, 0.416], [0.692, 2.279, 2.194], [2.369, 1.279, 3.856], [3.039, 2.736, 3.148], [3.554, 1.155, 2.55], [-3.231, -1.571, 1.038], [-1.455, -1.606, 0.83], [-2.523, -2.368, -0.397]]}

Bonds of each atom but hydrogen, with their lengths:
C1: C2 1.333, H12 1.080, H13 1.079
C2: C1 1.333, C3 1.486, H14 1.082
C3: C2 1.486, O4 1.394, S9 1.861, H15 1.096
O4: C3 1.394, C5 1.431
C5: O4 1.431, C6 1.488, H16 1.093, H17 1.096
C6: C5 1.488, C7 1.333, H18 1.085
C7: C6 1.333, C8 1.494, H19 1.085
C8: C7 1.494, H20 1.090, H21 1.090, H22 1.089
S9: C3 1.861, C10 1.792, O11 1.485
C10: S9 1.792, H23 1.087, H24 1.088, H25 1.087
O11: S9 1.485

Double bonds: C1=C2, C6=C7, S9=O11

SMILES: C=C[C@H](OC/C=C/C)[S@](C)=O

{"atoms": ["C", "O", "C", "C", "C", "C", "C", "C", "N", "C", "C", "C", "C", "C", "H", "H", "H", "H", "H", "H", "H", "H", "H", "H", "H", "H", "H", "H", "H"],
 "positions": [[1.143, 3.404, 3.683], [0.794, 3.35, 2.315], [0.373, 2.146, 1.837], [0.244, 0.993, 2.605], [-0.188, -0.186, 2.003], [-0.495, -0.256, 0.644], [-0.951, -1.526, 0.066], [-0.69, -1.994, -1.17], [-1.339, -3.137, -1.667], [0.229, -1.328, -2.121], [0.657, -1.976, -3.413], [-0.286, -0.813, -3.445], [-0.386, 0.929, -0.1], [0.047, 2.108, 0.481], [0.286, 3.174, 4.319], [1.468, 4.422, 3.87], [1.957, 2.714, 3.911], [0.473, 0.995, 3.66], [-0.281, -1.078, 2.61], [-1.558, -2.148, 0.716], [-0.708, -3.806, -2.082], [-1.92, -3.585, -0.975], [0.976, -0.71, -1.645], [1.679, -1.816, -3.721], [0.252, -2.94, -3.68], [0.082, 0.143, -3.786], [-1.319, -1.03, -3.673], [-0.663, 0.929, -1.144], [0.127, 3.018, -0.095]]}

Bonds of each atom but hydrogen, with their lengths:
C1: O2 1.413, H15 1.092, H16 1.085, H17 1.091
O2: C1 1.413, C3 1.362
C3: O2 1.362, C4 1.391, C14 1.395
C4: C3 1.391, C5 1.393, H18 1.080
C5: C4 1.393, C6 1.395, H19 1.083
C6: C5 1.395, C7 1.468, C13 1.403
C7: C6 1.468, C8 1.347, H20 1.085
C8: C7 1.347, N9 1.405, C10 1.481
N9: C8 1.405, H21 1.009, H22 1.009
C10: C8 1.481, C11 1.507, C12 1.511, H23 1.080
C11: C10 1.507, C12 1.498, H24 1.079, H25 1.079
C12: C10 1.511, C11 1.498, H26 1.080, H27 1.080
C13: C6 1.403, C14 1.384, H28 1.080
C14: C3 1.395, C13 1.384, H29 1.080

Double bond: C7=C8
Aromatic bonds: C3:C4, C3:C14, C4:C5, C5:C6, C6:C13, C13:C14

SMILES: COc1ccc(/C=C(/N)C2CC2)cc1